Conformers, calculated (gas phase, atoms numbered as in the SMILES, hydrogens last, ±0.4 kJ/mol)

CP(C)C(=O)/C=C/CO:

conformer: shape | relative energy (kJ/mol)
1: C1-P2-C4-O5 -109°; P2-C4-C6-C7 17°; C6-C7-C8-O9 -1°; C7-C8-O9-H20 -65° | 0.00
2: C1-P2-C4-O5 -21°; P2-C4-C6-C7 -174°; C6-C7-C8-O9 0°; C7-C8-O9-H20 180° | 0.85
3: C1-P2-C4-O5 113°; P2-C4-C6-C7 -14°; C6-C7-C8-O9 -129°; C7-C8-O9-H20 -171° | 3.95
4: C1-P2-C4-O5 49°; P2-C4-C6-C7 0°; C6-C7-C8-O9 0°; C7-C8-O9-H20 180° | 6.74

CP(C)C(=O)/C=C\CO:

1: C1-P2-C4-O5 -124°; P2-C4-C6-C7 -159°; C6-C7-C8-O9 -72°; C7-C8-O9-H20 70°; hydrogen bond O9-H···O5 1.98 Å | 0.00
2: C1-P2-C4-O5 123°; P2-C4-C6-C7 -174°; C6-C7-C8-O9 -56°; C7-C8-O9-H20 70°; hydrogen bond O9-H···O5 1.89 Å | 2.33
3: C1-P2-C4-O5 21°; P2-C4-C6-C7 175°; C6-C7-C8-O9 -174°; C7-C8-O9-H20 -79° | 8.91

CP(C)[C@H](O)/C=C/C(=O)Br:

1: C1-P2-C4-O5 79°; P2-C4-O5-H18 47°; P2-C4-C6-C7 113°; C6-C7-C8-O9 -176° | 0.00
2: C1-P2-C4-O5 49°; P2-C4-O5-H18 172°; P2-C4-C6-C7 113°; C6-C7-C8-O9 180° | 1.33
3: C1-P2-C4-O5 51°; P2-C4-O5-H18 64°; P2-C4-C6-C7 119°; C6-C7-C8-O9 178° | 1.89
4: C1-P2-C4-O5 79°; P2-C4-O5-H18 46°; P2-C4-C6-C7 112°; C6-C7-C8-O9 0° | 2.65
5: C1-P2-C4-O5 -52°; P2-C4-O5-H18 174°; P2-C4-C6-C7 111°; C6-C7-C8-O9 -3° | 2.77

CP(C)[C@H](O)/C=C\C(=O)Br:

1: C1-P2-C4-O5 74°; P2-C4-O5-H18 50°; P2-C4-C6-C7 -96°; C6-C7-C8-O9 10° | 0.00
2: C1-P2-C4-O5 -177°; P2-C4-O5-H18 -42°; P2-C4-C6-C7 -102°; C6-C7-C8-O9 9° | 5.24
3: C1-P2-C4-O5 -52°; P2-C4-O5-H18 67°; P2-C4-C6-C7 -80°; C6-C7-C8-O9 3° | 6.22
4: C1-P2-C4-O5 -54°; P2-C4-O5-H18 163°; P2-C4-C6-C7 -168°; C6-C7-C8-O9 -14°; hydrogen bond O5-H···O9 2.03 Å | 8.22
5: C1-P2-C4-O5 53°; P2-C4-O5-H18 -166°; P2-C4-C6-C7 130°; C6-C7-C8-O9 25°; hydrogen bond O5-H···O9 1.84 Å | 8.66

CP(C)[C@H](O)/C=C/C(=O)C1CC1:

1: C1-P2-C4-O5 80°; P2-C4-O5-H20 45°; P2-C4-C6-C7 113°; C6-C7-C8-O9 6°; C7-C8-C10-C11 147° | 0.00
2: C1-P2-C4-O5 -178°; P2-C4-O5-H20 45°; P2-C4-C6-C7 111°; C6-C7-C8-O9 1°; C7-C8-C10-C11 146° | 0.04
3: C1-P2-C4-O5 -75°; P2-C4-O5-H20 -50°; P2-C4-C6-C7 116°; C6-C7-C8-O9 4°; C7-C8-C10-C11 -145° | 2.47
4: C1-P2-C4-O5 -44°; P2-C4-O5-H20 -71°; P2-C4-C6-C7 -91°; C6-C7-C8-O9 0°; C7-C8-C10-C11 -34° | 17.39

CP(C)[C@H](O)/C=C/C(=O)[C@@H]1CO1:

1: C1-P2-C4-O5 -177°; P2-C4-O5-H20 44°; P2-C4-C6-C7 111°; C6-C7-C8-O9 7°; C7-C8-C10-C11 44° | 0.00
2: C1-P2-C4-O5 -48°; P2-C4-O5-H20 62°; P2-C4-C6-C7 118°; C6-C7-C8-O9 3°; C7-C8-C10-C11 45° | 1.62
3: C1-P2-C4-O5 52°; P2-C4-O5-H20 64°; P2-C4-C6-C7 119°; C6-C7-C8-O9 0°; C7-C8-C10-C11 -140° | 10.86
4: C1-P2-C4-O5 -48°; P2-C4-O5-H20 62°; P2-C4-C6-C7 118°; C6-C7-C8-O9 172°; C7-C8-C10-C11 143° | 13.38